Bond dissociation enthalpies, calculated (isolated molecules, 298.15 K, ±2 kJ/mol)

**C#CCCC(=NC[Si](C)(C)C)OC**

bond: radicals formed; bond dissociation enthalpy (kJ/mol)
C-H: [C]#CCCC(=NC[Si](C)(C)C)OC + [H]; 558
C-C: [C]#C + [CH2]CC(=NC[Si](C)(C)C)OC; 525
C-H: C#CCCC(=NC[Si]([CH2])(C)C)OC + [H]; 423
C-H: C#CCCC(=NC[Si](C)(C)C)O[CH2] + [H]; 413
C-C: C#CC[CH2] + CO[C]=NC[Si](C)(C)C; 397
C-O: C#CCC[C]=NC[Si](C)(C)C + C[O]; 396
C-Si: C#CCCC(=NC[Si](C)C)OC + [CH3]; 390
C-H: C#CC[CH]C(=NC[Si](C)(C)C)OC + [H]; 384
C-H: C#C[CH]CC(=NC[Si](C)(C)C)OC + [H]; 376
C-H: C#CCCC(=N[CH][Si](C)(C)C)OC + [H]; 366
C-Si: C#CCCC(=N[CH2])OC + C[Si](C)C; 331
C-N: C#CCCC(=[N])OC + [CH2][Si](C)(C)C; 322
C-C: C#C[CH2] + [CH2]C(=NC[Si](C)(C)C)OC; 296
C-O: C#CCCC([O])=NC[Si](C)(C)C + [CH3]; 273

**C#CCCN=C(COC(F)(F)F)OC**

C-H: [C]#CCCN=C(COC(F)(F)F)OC + [H]; 557
C-F: C#CCCN=C(CO[C](F)F)OC + [F]; 537
C-C: [C]#C + [CH2]CN=C(COC(F)(F)F)OC; 530
C-O: C#CCCN=C(C[O])OC + F[C](F)F; 437
C-H: C#CCCN=C(COC(F)(F)F)O[CH2] + [H]; 419
C-O: C#CCCN=[C]COC(F)(F)F + C[O]; 404
C-H: C#CCCN=C([CH]OC(F)(F)F)OC + [H]; 385
C-C: C#CCCN=[C]OC + [CH2]OC(F)(F)F; 385
C-H: C#C[CH]CN=C(COC(F)(F)F)OC + [H]; 379
C-H: C#CC[CH]N=C(COC(F)(F)F)OC + [H]; 374
C-O: C#CCCN=C([CH2])OC + [O]C(F)(F)F; 370
C-N: C#CC[CH2] + COC(=[N])COC(F)(F)F; 349
C-O: C#CCCN=C([O])COC(F)(F)F + [CH3]; 305
C-C: C#C[CH2] + [CH2]N=C(COC(F)(F)F)OC; 288

**C#CCN=C(C)OC**

C-H: [C]#CCN=C(C)OC + [H]; 556
C-C: [C]#C + [CH2]N=C(C)OC; 469
C-H: C#CCN=C(C)O[CH2] + [H]; 415
C-O: C#CCN=[C]C + C[O]; 406
C-H: C#CCN=C([CH2])OC + [H]; 402
C-C: C#CCN=[C]OC + [CH3]; 401
C-H: C#C[CH]N=C(C)OC + [H]; 335
C-O: C#CCN=C(C)[O] + [CH3]; 307
C-N: C#C[CH2] + COC(C)=[N]; 280

**C#CCN=C(Cc1ccco1)OC**

C-H: [C]#CCN=C(Cc1ccco1)OC + [H]; 556
C-H: C#CCN=C(Cc1[c]cco1)OC + [H]; 503
C-H: C#CCN=C(Cc1cc[c]o1)OC + [H]; 502
C-H: C#CCN=C(Cc1c[c]co1)OC + [H]; 502
C-C: [C]#C + [CH2]N=C(Cc1ccco1)OC; 470
C-C: C#CCN=C([CH2])OC + [c]1ccco1; 439
C-H: C#CCN=C(Cc1ccco1)O[CH2] + [H]; 415
C-O: C#CCN=[C]Cc1ccco1 + C[O]; 410
C-H: C#C[CH]N=C(Cc1ccco1)OC + [H]; 337
C-H: C#CCN=C([CH]c1ccco1)OC + [H]; 336
C-C: C#CCN=[C]OC + [CH2]c1ccco1; 330
C-O: C#CCN=C([O])Cc1ccco1 + [CH3]; 305
C-N: C#C[CH2] + COC(=[N])Cc1ccco1; 284

**C=C(C)CC(=NCCOC)OC**

C-H: [CH]=C(C)CC(=NCCOC)OC + [H]; 471
C-C: C=[C]CC(=NCCOC)OC + [CH3]; 417
C-H: [CH2]OC(CC(=C)C)=NCCOC + [H]; 413
C-O: C=C(C)C[C]=NCCOC + C[O]; 406
C-H: [CH2]OCCN=C(CC(=C)C)OC + [H]; 403
C-H: C=C(C)CC(=NC[CH]OC)OC + [H]; 401
C-C: C=[C]C + [CH2]C(=NCCOC)OC; 388
C-H: C=C(C)CC(=N[CH]COC)OC + [H]; 376
C-H: [CH2]C(=C)CC(=NCCOC)OC + [H]; 373
C-O: [CH2]CN=C(CC(=C)C)OC + C[O]; 365
C-H: C=C(C)[CH]C(=NCCOC)OC + [H]; 362
C-O: C=C(C)CC(=NCC[O])OC + [CH3]; 351
C-C: [CH2]C(=C)C + CO[C]=NCCOC; 344
C-N: C=C(C)CC(=[N])OC + [CH2]COC; 344
C-C: [CH2]N=C(CC(=C)C)OC + [CH2]OC; 323
C-O: C=C(C)CC([O])=NCCOC + [CH3]; 307

**C=C(C)CN=C(C)OC**

C-H: [CH]=C(C)CN=C(C)OC + [H]; 469
C-C: C=[C]CN=C(C)OC + [CH3]; 419
C-H: [CH2]OC(C)=NCC(=C)C + [H]; 414
C-O: C=C(C)CN=[C]C + C[O]; 403
C-H: [CH2]C(=NCC(=C)C)OC + [H]; 401
C-C: C=C(C)CN=[C]OC + [CH3]; 398
C-H: [CH2]C(=C)CN=C(C)OC + [H]; 374
C-C: C=[C]C + [CH2]N=C(C)OC; 367
C-H: C=C(C)[CH]N=C(C)OC + [H]; 329
C-O: C=C(C)CN=C(C)[O] + [CH3]; 302
C-N: [CH2]C(=C)C + COC(C)=[N]; 280

**C=C(C)CN=C(CF)OC**

C-H: [CH]=C(C)CN=C(CF)OC + [H]; 469
C-F: [CH2]C(=NCC(=C)C)OC + [F]; 426
C-C: C=[C]CN=C(CF)OC + [CH3]; 420
C-H: [CH2]OC(CF)=NCC(=C)C + [H]; 415
C-O: C=C(C)CN=[C]CF + C[O]; 397
C-H: C=C(C)CN=C([CH]F)OC + [H]; 388
C-C: C=C(C)CN=[C]OC + [CH2]F; 383
C-H: [CH2]C(=C)CN=C(CF)OC + [H]; 372
C-C: C=[C]C + [CH2]N=C(CF)OC; 372
C-H: C=C(C)[CH]N=C(CF)OC + [H]; 329
C-O: C=C(C)CN=C([O])CF + [CH3]; 302
C-N: [CH2]C(=C)C + COC(=[N])CF; 282

**C=CCC(=NCF)OC**

C-H: [CH]=CCC(=NCF)OC + [H]; 466
C-H: C=[C]CC(=NCF)OC + [H]; 453
C-F: [CH2]N=C(CC=C)OC + [F]; 435
C-H: [CH2]OC(CC=C)=NCF + [H]; 415
C-O: C=CC[C]=NCF + C[O]; 409
C-C: [CH]=C + [CH2]C(=NCF)OC; 392
C-H: C=CCC(=N[CH]F)OC + [H]; 367
C-N: C=CCC(=[N])OC + [CH2]F; 353
C-H: C=C[CH]C(=NCF)OC + [H]; 350
C-C: [CH2]C=C + CO[C]=NCF; 335
C-O: C=CCC([O])=NCF + [CH3]; 306